Calculated conformers (isolated molecules, atoms numbered as in the SMILES, hydrogens last, machine-learned potential, ±0.4 kJ/mol)

O=Cc1ccccc1Oc1csc(S(=O)(=O)c2ccnnn2)c1

conformer,shape,relative energy (kJ/mol)
1,O1-C2-C3-C4 -2°; C7-C8-O9-C10 -25°; C8-O9-C10-C11 136°; S12-C13-S14-O15 160°; C13-S14-C17-C18 134°,0.00
2,O1-C2-C3-C4 2°; C7-C8-O9-C10 64°; C8-O9-C10-C11 14°; S12-C13-S14-O15 -163°; C13-S14-C17-C18 124°,5.99
3,O1-C2-C3-C4 2°; C7-C8-O9-C10 90°; C8-O9-C10-C11 175°; S12-C13-S14-O15 17°; C13-S14-C17-C18 126°,7.38
4,O1-C2-C3-C4 6°; C7-C8-O9-C10 -104°; C8-O9-C10-C11 -180°; S12-C13-S14-O15 -28°; C13-S14-C17-C18 123°,8.05
5,O1-C2-C3-C4 -2°; C7-C8-O9-C10 84°; C8-O9-C10-C11 -173°; S12-C13-S14-O15 161°; C13-S14-C17-C18 -124°,8.24

O=Cc1ccccc1S(=O)(=O)NC#Cc1nnn[nH]1

conformer,shape,relative energy (kJ/mol)
1,O1-C2-C3-C4 -18°; C7-C8-S9-O10 -144°; C8-S9-N12-C13 68°; hydrogen bond N19-H···O1 1.94 Å,0.00
2,O1-C2-C3-C4 156°; C7-C8-S9-O10 -3°; C8-S9-N12-C13 68°; hydrogen bond N12-H···O1 1.93 Å,8.56
3,O1-C2-C3-C4 156°; C7-C8-S9-O10 -3°; C8-S9-N12-C13 66°; hydrogen bond N12-H···O1 1.94 Å,8.56
4,O1-C2-C3-C4 158°; C7-C8-S9-O10 -5°; C8-S9-N12-C13 69°; hydrogen bond N12-H···O1 1.93 Å,8.64

O=Cc1ccccc1Sc1cc(F)c2c(/C=N/O)cccc2c1F

conformer,shape,relative energy (kJ/mol)
1,O1-C2-C3-C4 -6°; C7-C8-S9-C10 113°; C8-S9-C10-C11 -20°; C14-C15-C16-N17 -150°; C16-N17-O18-H32 -178°,0.00
2,O1-C2-C3-C4 10°; C7-C8-S9-C10 -119°; C8-S9-C10-C11 30°; C14-C15-C16-N17 -151°; C16-N17-O18-H32 -177°,0.33
3,O1-C2-C3-C4 8°; C7-C8-S9-C10 63°; C8-S9-C10-C11 -123°; C14-C15-C16-N17 -149°; C16-N17-O18-H32 -177°,3.53

O=Cc1ccccc1Sc1cc(F)c2c(/C=N\O)cccc2c1F

conformer,shape,relative energy (kJ/mol)
1,O1-C2-C3-C4 11°; C7-C8-S9-C10 -119°; C8-S9-C10-C11 27°; C14-C15-C16-N17 136°; C16-N17-O18-H32 -176°,0.00
2,O1-C2-C3-C4 11°; C7-C8-S9-C10 -118°; C8-S9-C10-C11 38°; C14-C15-C16-N17 136°; C16-N17-O18-H32 -176°,0.32
3,O1-C2-C3-C4 11°; C7-C8-S9-C10 -120°; C8-S9-C10-C11 29°; C14-C15-C16-N17 -134°; C16-N17-O18-H32 175°,0.59
4,O1-C2-C3-C4 -16°; C7-C8-S9-C10 125°; C8-S9-C10-C11 132°; C14-C15-C16-N17 134°; C16-N17-O18-H32 -176°,2.80
5,O1-C2-C3-C4 5°; C7-C8-S9-C10 67°; C8-S9-C10-C11 -121°; C14-C15-C16-N17 134°; C16-N17-O18-H32 -176°,3.54

O=Cc1cccnc1CCC[C@@]12CCCC[C@H]1CCC2

conformer,shape,relative energy (kJ/mol)
1,O1-C2-C3-C4 3°; N7-C8-C9-C10 -102°; C8-C9-C10-C11 57°; C9-C10-C11-C12 171°; C10-C11-C12-C13 51°; C11 on C12 axial; C20 on C12 equatorial; C18 on C17 equatorial,0.00
2,O1-C2-C3-C4 176°; N7-C8-C9-C10 10°; C8-C9-C10-C11 72°; C9-C10-C11-C12 176°; C10-C11-C12-C13 54°; C11 on C12 axial; C20 on C12 equatorial; C18 on C17 equatorial,3.52
3,O1-C2-C3-C4 2°; N7-C8-C9-C10 91°; C8-C9-C10-C11 179°; C9-C10-C11-C12 62°; C10-C11-C12-C13 41°; C11 on C12 axial; C20 on C12 equatorial; C18 on C17 equatorial,7.82
4,O1-C2-C3-C4 -178°; N7-C8-C9-C10 95°; C8-C9-C10-C11 -168°; C9-C10-C11-C12 -95°; C10-C11-C12-C13 58°; C11 on C12 axial; C20 on C12 equatorial; C18 on C17 equatorial,8.59
5,O1-C2-C3-C4 -3°; N7-C8-C9-C10 104°; C8-C9-C10-C11 -66°; C9-C10-C11-C12 -68°; C10-C11-C12-C13 93°; C11 on C12 axial; C20 on C12 equatorial; C18 on C17 equatorial,10.88

O=Cc1ccnc(/N=N/[C@@H]2CN[C@]3(F)CC[C@@H]23)n1

conformer,shape,relative energy (kJ/mol)
1,O1-C2-C3-C4 -1°; N6-C7-N8-N9 130°; N8-N9-C10-C11 -124°,0.00
2,O1-C2-C3-C4 1°; N6-C7-N8-N9 -54°; N8-N9-C10-C11 -124°,0.02
3,O1-C2-C3-C4 1°; N6-C7-N8-N9 -52°; N8-N9-C10-C11 -121°,0.09
4,O1-C2-C3-C4 0°; N6-C7-N8-N9 91°; N8-N9-C10-C11 -124°,1.54